Bond dissociation enthalpies, calculated (isolated molecules, 298.15 K, ±0.5 kcal/mol)

CCCNS(=O)(=O)CC=O:

| bond | radicals formed | bond dissociation enthalpy (kcal/mol) |
| --- | --- | --- |
| C-C | [CH3] + [CH2]CNS(=O)(=O)CC=O | 90.5 |
| C-C | [CH2]C + [CH2]NS(=O)(=O)CC=O | 85.4 |
| C-N | [CH2]CC + [NH]S(=O)(=O)CC=O | 90.9 |
| N-S | CCC[NH] + O=CC[S](=O)=O | 77.0 |
| C-S | CCCN[S](=O)=O + [CH2]C=O | 65.2 |
| C-C | [CH2]S(=O)(=O)NCCC + [CH]=O | 83.8 |
| C-H | [CH2]CCNS(=O)(=O)CC=O + [H] | 100.9 |
| C-H | C[CH]CNS(=O)(=O)CC=O + [H] | 99.4 |
| C-H | CC[CH]NS(=O)(=O)CC=O + [H] | 95.0 |
| N-H | CCC[N]S(=O)(=O)CC=O + [H] | 100.9 |
| C-H | CCCNS(=O)(=O)[CH]C=O + [H] | 96.1 |
| C-H | CCCNS(=O)(=O)C[C]=O + [H] | 90.5 |

C=CC=CC(=O)S:

| bond | radicals formed | bond dissociation enthalpy (kcal/mol) |
| --- | --- | --- |
| C-C | [CH]=C + [CH]=CC(=O)S | 117.2 |
| C-C | [CH]=CC=C + O=[C]S | 94.9 |
| C-S | C=CC=C[C]=O + [SH] | 73.9 |
| C-H | [CH]=CC=CC(=O)S + [H] | 112.2 |
| C-H | C=[C]C=CC(=O)S + [H] | 97.9 |
| C-H | C=C[C]=CC(=O)S + [H] | 102.0 |
| C-H | C=CC=[C]C(=O)S + [H] | 112.7 |
| S-H | C=CC=CC(=O)[S] + [H] | 88.5 |

COC1CCN(P(C)CC(CCl)CCl)CC1C#Cc1cccs1:

| bond | radicals formed | bond dissociation enthalpy (kcal/mol) |
| --- | --- | --- |
| C-O | [CH3] + CP(CC(CCl)CCl)N1CCC([O])C(C#Cc2cccs2)C1 | 86.2 |
| C-O | C[O] + CP(CC(CCl)CCl)N1CC[CH]C(C#Cc2cccs2)C1 | 88.2 |
| N-P | COC1CC[N]CC1C#Cc1cccs1 + C[P]CC(CCl)CCl | 78.0 |
| C-P | COC1CCN([P]CC(CCl)CCl)CC1C#Cc1cccs1 + [CH3] | 73.2 |
| C-P | COC1CCN([P]C)CC1C#Cc1cccs1 + [CH2]C(CCl)CCl | 73.8 |
| C-C | [CH2]P(C)N1CCC(OC)C(C#Cc2cccs2)C1 + ClC[CH]CCl | 86.8 |
| C-C | COC1CCN(P(C)C[CH]CCl)CC1C#Cc1cccs1 + [CH2]Cl | 88.8 |
| C-Cl | [CH2]C(CCl)CP(C)N1CCC(OC)C(C#Cc2cccs2)C1 + [Cl] | 87.7 |
| C-C | COC1[CH]CN(P(C)CC(CCl)CCl)CC1 + [C]#Cc1cccs1 | 123.6 |
| C-C | [C]#CC1CN(P(C)CC(CCl)CCl)CCC1OC + [c]1cccs1 | 148.6 |
| C-H | [CH2]OC1CCN(P(C)CC(CCl)CCl)CC1C#Cc1cccs1 + [H] | 99.9 |
| C-H | CO[C]1CCN(P(C)CC(CCl)CCl)CC1C#Cc1cccs1 + [H] | 96.6 |
| C-H | COC1[CH]CN(P(C)CC(CCl)CCl)CC1C#Cc1cccs1 + [H] | 103.2 |
| C-H | COC1C[CH]N(P(C)CC(CCl)CCl)CC1C#Cc1cccs1 + [H] | 97.1 |
| C-H | [CH2]P(CC(CCl)CCl)N1CCC(OC)C(C#Cc2cccs2)C1 + [H] | 98.3 |
| C-H | COC1CCN(P(C)[CH]C(CCl)CCl)CC1C#Cc1cccs1 + [H] | 96.6 |
| C-H | COC1CCN(P(C)C[C](CCl)CCl)CC1C#Cc1cccs1 + [H] | 96.5 |
| C-H | COC1CCN(P(C)CC([CH]Cl)CCl)CC1C#Cc1cccs1 + [H] | 99.9 |
| C-H | COC1CCN(P(C)CC(CCl)CCl)[CH]C1C#Cc1cccs1 + [H] | 93.8 |
| C-H | COC1CCN(P(C)CC(CCl)CCl)C[C]1C#Cc1cccs1 + [H] | 89.0 |
| C-H | COC1CCN(P(C)CC(CCl)CCl)CC1C#Cc1[c]ccs1 + [H] | 118.1 |
| C-H | COC1CCN(P(C)CC(CCl)CCl)CC1C#Cc1c[c]cs1 + [H] | 117.2 |
| C-H | COC1CCN(P(C)CC(CCl)CCl)CC1C#Cc1cc[c]s1 + [H] | 119.1 |